Bond lengths and angles, computed (gas phase, atoms numbered as in the SMILES, hydrogens last)

NC(=O)n1cnc2ncc(/C=N\c3cccnn3)cc21:

bond,length (Å)
N1-C2,1.354
C2=O3,1.207
C2-N4,1.419
N4:C5,1.385
C5:N6,1.299
N6:C7,1.386
C7:N8,1.330
N8:C9,1.331
C9:C10,1.407
C10-C11,1.477
C11=N12,1.279
N12-C13,1.399
C13:C14,1.405
C14:C15,1.370
C15:C16,1.399
C16:N17,1.324
N17:N18,1.339
C10:C19,1.395
C19:C20,1.380
C20:N4,1.386
C20:C7,1.409
N18:C13,1.330

angle,value (degrees)
N1-C2-O3,125.2
N1-C2-N4,114.9
O3-C2-N4,119.9
C2-N4-C5,122.4
C2-N4-C20,131.9
C5-N4-C20,105.5
N4-C5-N6,114.3
C5-N6-C7,104.6
N6-C7-N8,125.5
N6-C7-C20,110.4
N8-C7-C20,124.1
C7-N8-C9,115.1
N8-C9-C10,124.9
C9-C10-C11,118.4

NC(=O)n1cnnc1Br:

bond,length (Å)
N1-C2,1.342
C2=O3,1.205
C2-N4,1.435
N4:C5,1.377
C5:N6,1.297
N6:N7,1.390
N7:C8,1.295
C8-Br9,1.858
C8:N4,1.380

angle,value (degrees)
N1-C2-O3,125.3
N1-C2-N4,116.0
O3-C2-N4,118.7
C2-N4-C5,120.9
C2-N4-C8,136.5
C5-N4-C8,102.6
N4-C5-N6,111.5
C5-N6-N7,107.3
N6-N7-C8,106.9
N7-C8-Br9,121.7
N7-C8-N4,111.8
Br9-C8-N4,126.6

NC(=O)n1cnnc1N:

bond,length (Å)
N1-C2,1.359
C2=O3,1.210
C2-N4,1.404
N4:C5,1.389
C5:N6,1.291
N6:N7,1.395
N7:C8,1.303
C8-N9,1.361
C8:N4,1.384

angle,value (degrees)
N1-C2-O3,124.3
N1-C2-N4,114.1
O3-C2-N4,121.6
C2-N4-C5,129.9
C2-N4-C8,126.6
C5-N4-C8,103.4
N4-C5-N6,110.8
C5-N6-N7,107.9
N6-N7-C8,107.2
N7-C8-N9,126.3
N7-C8-N4,110.7
N9-C8-N4,122.8

NC(=O)n1nc(C(F)F)nc1/N=N/c1nnoc1Cl:

bond,length (Å)
N1-C2,1.343
C2=O3,1.196
C2-N4,1.462
N4:N5,1.347
N5:C6,1.319
C6-C7,1.492
C7-F8,1.353
C7-F9,1.353
C6:N10,1.355
N10:C11,1.312
C11-N12,1.396
N12=N13,1.257
N13-C14,1.377
C14:N15,1.380
N15:N16,1.237
N16:O17,1.499
O17:C18,1.311
C18-Cl19,1.673
C11:N4,1.369
C18:C14,1.370

angle,value (degrees)
N1-C2-O3,127.1
N1-C2-N4,113.5
O3-C2-N4,119.4
C2-N4-N5,117.8
C2-N4-C11,133.8
N5-N4-C11,108.3
N4-N5-C6,102.8
N5-C6-C7,120.2
N5-C6-N10,115.9
C7-C6-N10,123.9
C6-C7-F8,110.1
C6-C7-F9,110.1
F8-C7-F9,107.3
C6-N10-C11,101.8

NC(=O)n1nc(N(CCO)S(=O)(=O)Cc2nnno2)nc1F:

bond,length (Å)
N1-C2,1.341
C2=O3,1.202
C2-N4,1.436
N4:N5,1.374
N5:C6,1.313
C6-N7,1.393
N7-C8,1.476
C8-C9,1.516
C9-O10,1.415
N7-S11,1.644
S11=O12,1.419
S11=O13,1.421
S11-C14,1.796
C14-C15,1.477
C15:N16,1.300
N16:N17,1.373
N17:N18,1.248
N18:O19,1.423
C6:N20,1.367
N20:C21,1.300
C21-F22,1.293
C21:N4,1.347
O19:C15,1.319

angle,value (degrees)
N1-C2-O3,128.0
N1-C2-N4,111.6
O3-C2-N4,120.3
C2-N4-N5,122.5
C2-N4-C21,129.4
N5-N4-C21,108.0
N4-N5-C6,102.1
N5-C6-N7,124.6
N5-C6-N20,115.9
N7-C6-N20,119.5
C6-N7-C8,117.5
C6-N7-S11,121.9
C8-N7-S11,120.7
N7-C8-C9,111.8

NC(=O)n1nccn1:

bond,length (Å)
N1-C2,1.346
C2=O3,1.198
C2-N4,1.441
N4:N5,1.328
N5:C6,1.325
C6:C7,1.405
C7:N8,1.324
N8:N4,1.336

angle,value (degrees)
N1-C2-O3,127.5
N1-C2-N4,111.4
O3-C2-N4,121.2
C2-N4-N5,122.0
C2-N4-N8,122.3
N5-N4-N8,115.7
N4-N5-C6,103.4
N5-C6-C7,108.9
C6-C7-N8,108.5
C7-N8-N4,103.5